## Bond strengths (computed, isolated molecules, 298.15 K, some bonds left out, from a machine-learned potential, ±0.4 kcal/mol)

### C=COCC(F)F

bond: radicals formed, bond dissociation enthalpy (kcal/mol)
C-F: C=COC[CH]F + [F] (fluorine atom), 120.5
C-H: [CH]=COCC(F)F + [H] (hydrogen atom), 113.0
C-H: C=[C]OCC(F)F + [H] (hydrogen atom), 110.5
C-H: C=COC[C](F)F + [H] (hydrogen atom), 102.5
C-O: [CH]=C (vinyl radical) + [O]CC(F)F, 101.3
C-H: C=CO[CH]C(F)F + [H] (hydrogen atom), 97.9
C-C: [CH2]OC=C + F[CH]F, 92.0
C-O: C=C[O] + [CH2]C(F)F, 65.4

### NCC(N)CS

N-H: [NH]C(CN)CS + [H] (hydrogen atom), 100.7
N-H: [NH]CC(N)CS + [H] (hydrogen atom), 99.7
C-H: NCC(N)[CH]S + [H] (hydrogen atom), 94.0
C-H: N[CH]C(N)CS + [H] (hydrogen atom), 91.8
C-H: NC[C](N)CS + [H] (hydrogen atom), 88.5
S-H: NCC(N)C[S] + [H] (hydrogen atom), 86.8
C-N: [NH2] (amino radical) + [CH2]C(N)CS, 86.8
C-N: NC[CH]CS + [NH2] (amino radical), 86.5
C-C: N[CH]CN + [CH2]S, 76.6
C-S: [CH2]C(N)CN + [SH] (sulfanyl radical), 75.7
C-C: [CH2]N + N[CH]CS, 75.3

### O=[N+]([O-])c1csnn1

C-H: O=[N+]([O-])c1[c]snn1 + [H] (hydrogen atom), 120.5
C-N: O=[N+][O-] + [c]1csnn1, 69.3

### CCC=CCC(N)=O

N-H: CCC=CCC([NH])=O + [H] (hydrogen atom), 113.0
C-H: CCC=[C]CC(N)=O + [H] (hydrogen atom), 108.6
C-H: CC[C]=CCC(N)=O + [H] (hydrogen atom), 108.5
C-H: [CH2]CC=CCC(N)=O + [H] (hydrogen atom), 101.7
C-C: [CH2]C (ethyl radical) + [CH]=CCC(N)=O, 101.2
C-N: CCC=CC[C]=O + [NH2] (amino radical), 99.0
C-C: [CH]=CCC + [CH2]C(N)=O, 98.5
C-H: C[CH]C=CCC(N)=O + [H] (hydrogen atom), 84.8
C-H: CCC=C[CH]C(N)=O + [H] (hydrogen atom), 82.2
C-C: [CH3] (methyl radical) + [CH2]C=CCC(N)=O, 75.1
C-C: [CH2]C=CCC + N[C]=O, 73.1

### O=[N+]([O-])C=NO

C-H: O=[N+]([O-])[C]=NO + [H] (hydrogen atom), 111.1
O-H: [O]N=C[N+](=O)[O-] + [H] (hydrogen atom), 83.0
N-O: [N]=C[N+](=O)[O-] + [OH] (hydroxyl radical), 64.5
C-N: O=[N+][O-] + [CH]=NO, 59.2

### FC1CCCC(Br)N1

C-F: [F] (fluorine atom) + BrC1CCC[CH]N1, 111.8
C-H: FC1[CH]CCC(Br)N1 + [H] (hydrogen atom), 102.1
C-H: FC1C[CH]CC(Br)N1 + [H] (hydrogen atom), 100.7
N-H: FC1CCCC(Br)[N]1 + [H] (hydrogen atom), 100.6
C-H: F[C]1CCCC(Br)N1 + [H] (hydrogen atom), 96.2
C-H: FC1CCC[C](Br)N1 + [H] (hydrogen atom), 94.6
C-Br: FC1CCC[CH]N1 + [Br] (bromine atom), 67.6

### C=CC(N)C(=O)NC

C-H: [CH]=CC(N)C(=O)NC + [H] (hydrogen atom), 110.5
N-H: C=CC(N)C(=O)[N]C + [H] (hydrogen atom), 109.5
N-H: C=CC([NH])C(=O)NC + [H] (hydrogen atom), 101.1
C-N: C=CC(N)[C]=O + C[NH], 98.2
C-N: C=CC(N)C([NH])=O + [CH3] (methyl radical), 97.7
C-H: [CH2]NC(=O)C(N)C=C + [H] (hydrogen atom), 93.3
C-C: [CH]=C (vinyl radical) + CNC(=O)[CH]N, 84.3
C-H: C=C[C](N)C(=O)NC + [H] (hydrogen atom), 75.3
C-N: C=C[CH]C(=O)NC + [NH2] (amino radical), 71.9
C-C: C=C[CH]N + CN[C]=O, 67.4

### FC1CC(Br)CO1

C-F: [F] (fluorine atom) + BrC1C[CH]OC1, 117.1
C-H: F[C]1CC(Br)CO1 + [H] (hydrogen atom), 100.5
C-H: FC1[CH]C(Br)CO1 + [H] (hydrogen atom), 97.6
C-H: FC1C[C](Br)CO1 + [H] (hydrogen atom), 97.3
C-H: FC1CC(Br)[CH]O1 + [H] (hydrogen atom), 92.4
C-Br: FC1C[CH]CO1 + [Br] (bromine atom), 67.9